Geometry, calculated (isolated molecules, Å, at the energy minimum)

CCCN(C)/C=C/Oc1ccccc1, C12H17NO:

31
CCCN(C)/C=C/Oc1ccccc1 C12H17NO
H 3.8464 -0.7776 -1.0750
H 0.2792 1.1856 1.4671
H 3.6565 -1.2272 -3.5752
H -2.9049 -1.0651 3.3557
C -2.1232 0.0697 1.7252
N 2.3204 -0.2642 0.2222
H 2.4647 -2.4840 -3.2586
C -2.3881 0.9843 0.7117
C 2.7768 -0.9708 -0.9641
C -4.7015 1.0731 1.4138
H 2.1700 0.4582 -2.4553
H 0.8713 -1.7176 0.6146
H -3.8862 2.1948 -0.2206
C -3.1411 -0.3522 2.5791
H 2.6641 -2.0407 -0.7742
C -4.4234 0.1478 2.4186
H 2.5382 1.5153 1.2736
C 0.1861 0.1184 1.3215
O -0.8926 -0.4826 1.9457
H 1.8914 1.7385 -0.3597
H 0.9847 -0.7928 -2.1291
H -5.7010 1.4650 1.2946
C 2.0537 -0.6093 -2.2572
C -3.6817 1.4833 0.5672
H 2.0803 -1.1629 -4.3575
H 3.6024 1.3253 -0.1253
C 2.5947 1.1533 0.2472
H -1.6035 1.2906 0.0361
H -5.2093 -0.1822 3.0834
C 1.0836 -0.6594 0.7052
C 2.5920 -1.4148 -3.4306

Rotational constants (GHz): 1.446, 0.264, 0.247

CCCN(C)/C=C/c1ccc(N)cc1, C12H18N2:

32
CCCN(C)/C=C/c1ccc(N)cc1 C12H18N2
H 0.1127 6.2870 -1.2779
H 1.9651 1.4913 0.2099
C -0.3866 -2.7056 -1.4401
C -0.6207 3.8121 -1.4442
C 0.4933 -0.8010 -0.2517
C -0.0405 0.1115 -1.0865
H 0.0151 -3.2904 3.5755
C 1.3418 3.5024 -0.1066
C -0.8683 -2.9170 1.6345
N 0.4336 -2.1740 -0.3782
C 0.1545 1.5564 -0.9533
H 1.0649 -0.4758 0.6104
C 0.4453 -2.9325 0.8604
H -0.4982 -4.7476 2.7309
H -1.6626 -3.3331 1.0114
H -1.4447 -2.4342 -1.3389
H -0.6723 -0.2121 -1.9037
C 0.4255 4.3663 -0.7080
H -0.0310 -2.3277 -2.3980
H -1.1420 -1.8808 1.8434
H 2.1725 3.9129 0.4543
H -1.3424 4.4633 -1.9209
H -1.5713 2.0292 -2.1349
H 0.7198 -3.9630 0.6224
H -0.3029 -3.7905 -1.4412
N 0.5244 5.7531 -0.5300
C -0.7583 -3.7075 2.9299
C -0.7472 2.4354 -1.5620
H -1.6954 -3.6985 3.4835
H 1.4617 6.0698 -0.3432
H 1.2417 -2.5273 1.4892
C 1.2126 2.1277 -0.2365

Rotational constants (GHz): 1.638, 0.242, 0.228